## Bond strengths (calculated, isolated molecules, 298.15 K, from a machine-learned potential, ±0.6 kcal/mol)

### CC(C)(C)c1cccc(NCS)c1

{"bond": "C-S", "radicals_formed": "[CH2]Nc1cccc(C(C)(C)C)c1 + [SH] (sulfanyl radical)", "bond_dissociation_enthalpy_kcal_per_mol": 67.2}
{"bond": "C-N", "radicals_formed": "CC(C)(C)c1cccc([NH])c1 + [CH2]S", "bond_dissociation_enthalpy_kcal_per_mol": 67.9}
{"bond": "C-C", "radicals_formed": "[CH3] (methyl radical) + C[C](C)c1cccc(NCS)c1", "bond_dissociation_enthalpy_kcal_per_mol": 76.2}
{"bond": "S-H", "radicals_formed": "CC(C)(C)c1cccc(NC[S])c1 + [H] (hydrogen atom)", "bond_dissociation_enthalpy_kcal_per_mol": 87.9}
{"bond": "C-H", "radicals_formed": "CC(C)(C)c1cccc(N[CH]S)c1 + [H] (hydrogen atom)", "bond_dissociation_enthalpy_kcal_per_mol": 89.0}
{"bond": "N-H", "radicals_formed": "CC(C)(C)c1cccc([N]CS)c1 + [H] (hydrogen atom)", "bond_dissociation_enthalpy_kcal_per_mol": 89.2}
{"bond": "C-C", "radicals_formed": "C[C](C)C (tert-butyl radical) + SCNc1c[c]ccc1", "bond_dissociation_enthalpy_kcal_per_mol": 98.3}
{"bond": "C-N", "radicals_formed": "CC(C)(C)c1c[c]ccc1 + [NH]CS", "bond_dissociation_enthalpy_kcal_per_mol": 100.8}
{"bond": "C-H", "radicals_formed": "[CH2]C(C)(C)c1cccc(NCS)c1 + [H] (hydrogen atom)", "bond_dissociation_enthalpy_kcal_per_mol": 102.3}
{"bond": "C-H", "radicals_formed": "CC(C)(C)c1[c]c(NCS)ccc1 + [H] (hydrogen atom)", "bond_dissociation_enthalpy_kcal_per_mol": 110.4}
{"bond": "C-H", "radicals_formed": "CC(C)(C)c1c[c]cc(NCS)c1 + [H] (hydrogen atom)", "bond_dissociation_enthalpy_kcal_per_mol": 112.3}
{"bond": "C-H", "radicals_formed": "CC(C)(C)c1[c]ccc(NCS)c1 + [H] (hydrogen atom)", "bond_dissociation_enthalpy_kcal_per_mol": 112.4}
{"bond": "C-H", "radicals_formed": "CC(C)(C)c1cc[c]c(NCS)c1 + [H] (hydrogen atom)", "bond_dissociation_enthalpy_kcal_per_mol": 112.4}

### CC(C)(C)c1cccc(NC[N+](=O)[O-])c1

{"bond": "C-N", "radicals_formed": "[CH2]Nc1cccc(C(C)(C)C)c1 + O=[N+][O-]", "bond_dissociation_enthalpy_kcal_per_mol": 55.4}
{"bond": "C-C", "radicals_formed": "[CH3] (methyl radical) + C[C](C)c1cccc(NC[N+](=O)[O-])c1", "bond_dissociation_enthalpy_kcal_per_mol": 75.9}
{"bond": "C-N", "radicals_formed": "CC(C)(C)c1cccc([NH])c1 + [CH2][N+](=O)[O-]", "bond_dissociation_enthalpy_kcal_per_mol": 76.1}
{"bond": "C-H", "radicals_formed": "CC(C)(C)c1cccc(N[CH][N+](=O)[O-])c1 + [H] (hydrogen atom)", "bond_dissociation_enthalpy_kcal_per_mol": 82.7}
{"bond": "N-H", "radicals_formed": "CC(C)(C)c1cccc([N]C[N+](=O)[O-])c1 + [H] (hydrogen atom)", "bond_dissociation_enthalpy_kcal_per_mol": 92.6}
{"bond": "C-C", "radicals_formed": "C[C](C)C (tert-butyl radical) + O=[N+]([O-])CNc1c[c]ccc1", "bond_dissociation_enthalpy_kcal_per_mol": 99.0}
{"bond": "C-N", "radicals_formed": "CC(C)(C)c1c[c]ccc1 + [NH]C[N+](=O)[O-]", "bond_dissociation_enthalpy_kcal_per_mol": 102.0}
{"bond": "C-H", "radicals_formed": "[CH2]C(C)(C)c1cccc(NC[N+](=O)[O-])c1 + [H] (hydrogen atom)", "bond_dissociation_enthalpy_kcal_per_mol": 102.4}
{"bond": "C-H", "radicals_formed": "CC(C)(C)c1[c]c(NC[N+](=O)[O-])ccc1 + [H] (hydrogen atom)", "bond_dissociation_enthalpy_kcal_per_mol": 111.1}
{"bond": "C-H", "radicals_formed": "CC(C)(C)c1[c]ccc(NC[N+](=O)[O-])c1 + [H] (hydrogen atom)", "bond_dissociation_enthalpy_kcal_per_mol": 112.4}
{"bond": "C-H", "radicals_formed": "CC(C)(C)c1c[c]cc(NC[N+](=O)[O-])c1 + [H] (hydrogen atom)", "bond_dissociation_enthalpy_kcal_per_mol": 112.5}
{"bond": "C-H", "radicals_formed": "CC(C)(C)c1cc[c]c(NC[N+](=O)[O-])c1 + [H] (hydrogen atom)", "bond_dissociation_enthalpy_kcal_per_mol": 113.1}

### CC(C)(C)c1cccc(NCc2ccccc2)c1

{"bond": "C-N", "radicals_formed": "CC(C)(C)c1cccc([NH])c1 + [CH2]c1ccccc1 (benzyl radical)", "bond_dissociation_enthalpy_kcal_per_mol": 61.4}
{"bond": "C-C", "radicals_formed": "[CH3] (methyl radical) + C[C](C)c1cccc(NCc2ccccc2)c1", "bond_dissociation_enthalpy_kcal_per_mol": 77.2}
{"bond": "C-H", "radicals_formed": "CC(C)(C)c1cccc(N[CH]c2ccccc2)c1 + [H] (hydrogen atom)", "bond_dissociation_enthalpy_kcal_per_mol": 80.7}
{"bond": "N-H", "radicals_formed": "CC(C)(C)c1cccc([N]Cc2ccccc2)c1 + [H] (hydrogen atom)", "bond_dissociation_enthalpy_kcal_per_mol": 89.3}
{"bond": "C-C", "radicals_formed": "[CH2]Nc1cccc(C(C)(C)C)c1 + [c]1ccccc1 (phenyl radical)", "bond_dissociation_enthalpy_kcal_per_mol": 94.6}
{"bond": "C-C", "radicals_formed": "C[C](C)C (tert-butyl radical) + [c]1cccc(NCc2ccccc2)c1", "bond_dissociation_enthalpy_kcal_per_mol": 98.8}
{"bond": "C-N", "radicals_formed": "CC(C)(C)c1c[c]ccc1 + [NH]Cc1ccccc1", "bond_dissociation_enthalpy_kcal_per_mol": 101.7}
{"bond": "C-H", "radicals_formed": "[CH2]C(C)(C)c1cccc(NCc2ccccc2)c1 + [H] (hydrogen atom)", "bond_dissociation_enthalpy_kcal_per_mol": 102.4}
{"bond": "C-H", "radicals_formed": "CC(C)(C)c1[c]c(NCc2ccccc2)ccc1 + [H] (hydrogen atom)", "bond_dissociation_enthalpy_kcal_per_mol": 110.5}
{"bond": "C-H", "radicals_formed": "CC(C)(C)c1c[c]cc(NCc2ccccc2)c1 + [H] (hydrogen atom)", "bond_dissociation_enthalpy_kcal_per_mol": 112.1}
{"bond": "C-H", "radicals_formed": "CC(C)(C)c1[c]ccc(NCc2ccccc2)c1 + [H] (hydrogen atom)", "bond_dissociation_enthalpy_kcal_per_mol": 112.3}
{"bond": "C-H", "radicals_formed": "CC(C)(C)c1cccc(NCc2c[c]ccc2)c1 + [H] (hydrogen atom)", "bond_dissociation_enthalpy_kcal_per_mol": 112.4}
{"bond": "C-H", "radicals_formed": "CC(C)(C)c1cccc(NCc2[c]cccc2)c1 + [H] (hydrogen atom)", "bond_dissociation_enthalpy_kcal_per_mol": 112.6}
{"bond": "C-H", "radicals_formed": "CC(C)(C)c1cccc(NCc2cc[c]cc2)c1 + [H] (hydrogen atom)", "bond_dissociation_enthalpy_kcal_per_mol": 112.8}
{"bond": "C-H", "radicals_formed": "CC(C)(C)c1cc[c]c(NCc2ccccc2)c1 + [H] (hydrogen atom)", "bond_dissociation_enthalpy_kcal_per_mol": 113.2}

### CC(C)CNc1cccc(C(=O)O)c1

{"bond": "C-N", "radicals_formed": "[CH2]C(C)C + [NH]c1cccc(C(=O)O)c1", "bond_dissociation_enthalpy_kcal_per_mol": 74.9}
{"bond": "C-C", "radicals_formed": "C[CH]C (isopropyl radical) + [CH2]Nc1cccc(C(=O)O)c1", "bond_dissociation_enthalpy_kcal_per_mol": 79.6}
{"bond": "C-C", "radicals_formed": "[CH3] (methyl radical) + C[CH]CNc1cccc(C(=O)O)c1", "bond_dissociation_enthalpy_kcal_per_mol": 88.7}
{"bond": "N-H", "radicals_formed": "CC(C)C[N]c1cccc(C(=O)O)c1 + [H] (hydrogen atom)", "bond_dissociation_enthalpy_kcal_per_mol": 88.8}
{"bond": "C-H", "radicals_formed": "CC(C)[CH]Nc1cccc(C(=O)O)c1 + [H] (hydrogen atom)", "bond_dissociation_enthalpy_kcal_per_mol": 91.6}
{"bond": "C-H", "radicals_formed": "C[C](C)CNc1cccc(C(=O)O)c1 + [H] (hydrogen atom)", "bond_dissociation_enthalpy_kcal_per_mol": 97.5}
{"bond": "C-N", "radicals_formed": "CC(C)C[NH] + O=C(O)c1c[c]ccc1", "bond_dissociation_enthalpy_kcal_per_mol": 101.0}
{"bond": "C-H", "radicals_formed": "[CH2]C(C)CNc1cccc(C(=O)O)c1 + [H] (hydrogen atom)", "bond_dissociation_enthalpy_kcal_per_mol": 101.7}
{"bond": "C-C", "radicals_formed": "CC(C)CNc1c[c]ccc1 + O=[C]O", "bond_dissociation_enthalpy_kcal_per_mol": 107.0}
{"bond": "O-H", "radicals_formed": "CC(C)CNc1cccc(C([O])=O)c1 + [H] (hydrogen atom)", "bond_dissociation_enthalpy_kcal_per_mol": 108.8}
{"bond": "C-O", "radicals_formed": "CC(C)CNc1cccc([C]=O)c1 + [OH] (hydroxyl radical)", "bond_dissociation_enthalpy_kcal_per_mol": 109.4}
{"bond": "C-H", "radicals_formed": "CC(C)CNc1[c]ccc(C(=O)O)c1 + [H] (hydrogen atom)", "bond_dissociation_enthalpy_kcal_per_mol": 112.4}
{"bond": "C-H", "radicals_formed": "CC(C)CNc1c[c]cc(C(=O)O)c1 + [H] (hydrogen atom)", "bond_dissociation_enthalpy_kcal_per_mol": 112.6}
{"bond": "C-H", "radicals_formed": "CC(C)CNc1[c]c(C(=O)O)ccc1 + [H] (hydrogen atom)", "bond_dissociation_enthalpy_kcal_per_mol": 114.0}
{"bond": "C-H", "radicals_formed": "CC(C)CNc1cc[c]c(C(=O)O)c1 + [H] (hydrogen atom)", "bond_dissociation_enthalpy_kcal_per_mol": 114.9}

### CC(C)CNc1cccc(C(C)(C)C)c1

{"bond": "C-N", "radicals_formed": "[CH2]C(C)C + CC(C)(C)c1cccc([NH])c1", "bond_dissociation_enthalpy_kcal_per_mol": 73.1}
{"bond": "C-C", "radicals_formed": "C[C](C)c1cccc(NCC(C)C)c1 + [CH3] (methyl radical)", "bond_dissociation_enthalpy_kcal_per_mol": 76.0}
{"bond": "C-C", "radicals_formed": "C[CH]C (isopropyl radical) + [CH2]Nc1cccc(C(C)(C)C)c1", "bond_dissociation_enthalpy_kcal_per_mol": 79.3}
{"bond": "N-H", "radicals_formed": "CC(C)C[N]c1cccc(C(C)(C)C)c1 + [H] (hydrogen atom)", "bond_dissociation_enthalpy_kcal_per_mol": 87.4}
{"bond": "C-C", "radicals_formed": "[CH3] (methyl radical) + C[CH]CNc1cccc(C(C)(C)C)c1", "bond_dissociation_enthalpy_kcal_per_mol": 89.1}
{"bond": "C-H", "radicals_formed": "CC(C)[CH]Nc1cccc(C(C)(C)C)c1 + [H] (hydrogen atom)", "bond_dissociation_enthalpy_kcal_per_mol": 91.3}
{"bond": "C-H", "radicals_formed": "C[C](C)CNc1cccc(C(C)(C)C)c1 + [H] (hydrogen atom)", "bond_dissociation_enthalpy_kcal_per_mol": 96.4}
{"bond": "C-C", "radicals_formed": "CC(C)CNc1c[c]ccc1 + C[C](C)C (tert-butyl radical)", "bond_dissociation_enthalpy_kcal_per_mol": 97.9}
{"bond": "C-N", "radicals_formed": "CC(C)C[NH] + CC(C)(C)c1c[c]ccc1", "bond_dissociation_enthalpy_kcal_per_mol": 99.9}
{"bond": "C-H", "radicals_formed": "[CH2]C(C)CNc1cccc(C(C)(C)C)c1 + [H] (hydrogen atom)", "bond_dissociation_enthalpy_kcal_per_mol": 101.7}
{"bond": "C-H", "radicals_formed": "[CH2]C(C)(C)c1cccc(NCC(C)C)c1 + [H] (hydrogen atom)", "bond_dissociation_enthalpy_kcal_per_mol": 102.3}
{"bond": "C-H", "radicals_formed": "CC(C)CNc1[c]c(C(C)(C)C)ccc1 + [H] (hydrogen atom)", "bond_dissociation_enthalpy_kcal_per_mol": 110.9}
{"bond": "C-H", "radicals_formed": "CC(C)CNc1c[c]cc(C(C)(C)C)c1 + [H] (hydrogen atom)", "bond_dissociation_enthalpy_kcal_per_mol": 111.8}
{"bond": "C-H", "radicals_formed": "CC(C)CNc1cc[c]c(C(C)(C)C)c1 + [H] (hydrogen atom)", "bond_dissociation_enthalpy_kcal_per_mol": 112.4}
{"bond": "C-H", "radicals_formed": "CC(C)CNc1[c]ccc(C(C)(C)C)c1 + [H] (hydrogen atom)", "bond_dissociation_enthalpy_kcal_per_mol": 112.6}

### CC(C)CNc1cccc(C(F)(F)F)c1

{"bond": "C-N", "radicals_formed": "[CH2]C(C)C + [NH]c1cccc(C(F)(F)F)c1", "bond_dissociation_enthalpy_kcal_per_mol": 75.4}
{"bond": "C-C", "radicals_formed": "C[CH]C (isopropyl radical) + [CH2]Nc1cccc(C(F)(F)F)c1", "bond_dissociation_enthalpy_kcal_per_mol": 80.0}
{"bond": "C-C", "radicals_formed": "[CH3] (methyl radical) + C[CH]CNc1cccc(C(F)(F)F)c1", "bond_dissociation_enthalpy_kcal_per_mol": 89.2}
{"bond": "N-H", "radicals_formed": "CC(C)C[N]c1cccc(C(F)(F)F)c1 + [H] (hydrogen atom)", "bond_dissociation_enthalpy_kcal_per_mol": 89.2}
{"bond": "C-H", "radicals_formed": "CC(C)[CH]Nc1cccc(C(F)(F)F)c1 + [H] (hydrogen atom)", "bond_dissociation_enthalpy_kcal_per_mol": 91.8}
{"bond": "C-H", "radicals_formed": "C[C](C)CNc1cccc(C(F)(F)F)c1 + [H] (hydrogen atom)", "bond_dissociation_enthalpy_kcal_per_mol": 97.6}
{"bond": "C-N", "radicals_formed": "CC(C)C[NH] + FC(F)(F)c1c[c]ccc1", "bond_dissociation_enthalpy_kcal_per_mol": 101.6}
{"bond": "C-H", "radicals_formed": "[CH2]C(C)CNc1cccc(C(F)(F)F)c1 + [H] (hydrogen atom)", "bond_dissociation_enthalpy_kcal_per_mol": 101.7}
{"bond": "C-C", "radicals_formed": "CC(C)CNc1c[c]ccc1 + F[C](F)F", "bond_dissociation_enthalpy_kcal_per_mol": 111.0}
{"bond": "C-H", "radicals_formed": "CC(C)CNc1[c]ccc(C(F)(F)F)c1 + [H] (hydrogen atom)", "bond_dissociation_enthalpy_kcal_per_mol": 112.9}
{"bond": "C-H", "radicals_formed": "CC(C)CNc1c[c]cc(C(F)(F)F)c1 + [H] (hydrogen atom)", "bond_dissociation_enthalpy_kcal_per_mol": 112.9}
{"bond": "C-H", "radicals_formed": "CC(C)CNc1[c]c(C(F)(F)F)ccc1 + [H] (hydrogen atom)", "bond_dissociation_enthalpy_kcal_per_mol": 113.7}
{"bond": "C-H", "radicals_formed": "CC(C)CNc1cc[c]c(C(F)(F)F)c1 + [H] (hydrogen atom)", "bond_dissociation_enthalpy_kcal_per_mol": 115.2}
{"bond": "C-F", "radicals_formed": "CC(C)CNc1cccc([C](F)F)c1 + [F] (fluorine atom)", "bond_dissociation_enthalpy_kcal_per_mol": 119.7}

### CC(C)CNc1cccc(C2CC2)c1

{"bond": "C-N", "radicals_formed": "[CH2]C(C)C + [NH]c1cccc(C2CC2)c1", "bond_dissociation_enthalpy_kcal_per_mol": 73.4}
{"bond": "C-C", "radicals_formed": "C[CH]C (isopropyl radical) + [CH2]Nc1cccc(C2CC2)c1", "bond_dissociation_enthalpy_kcal_per_mol": 79.2}
{"bond": "N-H", "radicals_formed": "CC(C)C[N]c1cccc(C2CC2)c1 + [H] (hydrogen atom)", "bond_dissociation_enthalpy_kcal_per_mol": 87.7}
{"bond": "C-C", "radicals_formed": "[CH3] (methyl radical) + C[CH]CNc1cccc(C2CC2)c1", "bond_dissociation_enthalpy_kcal_per_mol": 88.9}
{"bond": "C-H", "radicals_formed": "CC(C)[CH]Nc1cccc(C2CC2)c1 + [H] (hydrogen atom)", "bond_dissociation_enthalpy_kcal_per_mol": 91.3}
{"bond": "C-H", "radicals_formed": "C[C](C)CNc1cccc(C2CC2)c1 + [H] (hydrogen atom)", "bond_dissociation_enthalpy_kcal_per_mol": 97.0}
{"bond": "C-H", "radicals_formed": "CC(C)CNc1cccc([C]2CC2)c1 + [H] (hydrogen atom)", "bond_dissociation_enthalpy_kcal_per_mol": 98.3}
{"bond": "C-N", "radicals_formed": "CC(C)C[NH] + [c]1cccc(C2CC2)c1", "bond_dissociation_enthalpy_kcal_per_mol": 100.0}
{"bond": "C-H", "radicals_formed": "[CH2]C(C)CNc1cccc(C2CC2)c1 + [H] (hydrogen atom)", "bond_dissociation_enthalpy_kcal_per_mol": 101.7}
{"bond": "C-H", "radicals_formed": "CC(C)CNc1cccc(C2[CH]C2)c1 + [H] (hydrogen atom)", "bond_dissociation_enthalpy_kcal_per_mol": 108.0}
{"bond": "C-H", "radicals_formed": "CC(C)CNc1c[c]cc(C2CC2)c1 + [H] (hydrogen atom)", "bond_dissociation_enthalpy_kcal_per_mol": 112.1}
{"bond": "C-C", "radicals_formed": "CC(C)CNc1c[c]ccc1 + [CH]1CC1", "bond_dissociation_enthalpy_kcal_per_mol": 112.2}
{"bond": "C-H", "radicals_formed": "CC(C)CNc1[c]ccc(C2CC2)c1 + [H] (hydrogen atom)", "bond_dissociation_enthalpy_kcal_per_mol": 112.7}
{"bond": "C-H", "radicals_formed": "CC(C)CNc1[c]c(C2CC2)ccc1 + [H] (hydrogen atom)", "bond_dissociation_enthalpy_kcal_per_mol": 113.0}
{"bond": "C-H", "radicals_formed": "CC(C)CNc1cc[c]c(C2CC2)c1 + [H] (hydrogen atom)", "bond_dissociation_enthalpy_kcal_per_mol": 113.1}

### CC(C)CNc1cccc(C=O)c1

{"bond": "C-N", "radicals_formed": "[CH2]C(C)C + [NH]c1cccc(C=O)c1", "bond_dissociation_enthalpy_kcal_per_mol": 75.0}
{"bond": "C-C", "radicals_formed": "C[CH]C (isopropyl radical) + [CH2]Nc1cccc(C=O)c1", "bond_dissociation_enthalpy_kcal_per_mol": 79.7}
{"bond": "C-C", "radicals_formed": "[CH3] (methyl radical) + C[CH]CNc1cccc(C=O)c1", "bond_dissociation_enthalpy_kcal_per_mol": 88.8}
{"bond": "N-H", "radicals_formed": "CC(C)C[N]c1cccc(C=O)c1 + [H] (hydrogen atom)", "bond_dissociation_enthalpy_kcal_per_mol": 88.9}
{"bond": "C-H", "radicals_formed": "CC(C)CNc1cccc([C]=O)c1 + [H] (hydrogen atom)", "bond_dissociation_enthalpy_kcal_per_mol": 91.1}
{"bond": "C-H", "radicals_formed": "CC(C)[CH]Nc1cccc(C=O)c1 + [H] (hydrogen atom)", "bond_dissociation_enthalpy_kcal_per_mol": 91.5}
{"bond": "C-H", "radicals_formed": "C[C](C)CNc1cccc(C=O)c1 + [H] (hydrogen atom)", "bond_dissociation_enthalpy_kcal_per_mol": 97.0}
{"bond": "C-C", "radicals_formed": "CC(C)CNc1c[c]ccc1 + [CH]=O (formyl radical)", "bond_dissociation_enthalpy_kcal_per_mol": 99.5}
{"bond": "C-N", "radicals_formed": "CC(C)C[NH] + O=Cc1c[c]ccc1", "bond_dissociation_enthalpy_kcal_per_mol": 101.2}
{"bond": "C-H", "radicals_formed": "[CH2]C(C)CNc1cccc(C=O)c1 + [H] (hydrogen atom)", "bond_dissociation_enthalpy_kcal_per_mol": 101.7}
{"bond": "C-H", "radicals_formed": "CC(C)CNc1c[c]cc(C=O)c1 + [H] (hydrogen atom)", "bond_dissociation_enthalpy_kcal_per_mol": 112.4}
{"bond": "C-H", "radicals_formed": "CC(C)CNc1[c]ccc(C=O)c1 + [H] (hydrogen atom)", "bond_dissociation_enthalpy_kcal_per_mol": 112.4}
{"bond": "C-H", "radicals_formed": "CC(C)CNc1[c]c(C=O)ccc1 + [H] (hydrogen atom)", "bond_dissociation_enthalpy_kcal_per_mol": 114.0}
{"bond": "C-H", "radicals_formed": "CC(C)CNc1cc[c]c(C=O)c1 + [H] (hydrogen atom)", "bond_dissociation_enthalpy_kcal_per_mol": 114.2}